Computed reaction energies (gas phase, 298.15 K, from a machine-learned potential, ±3 kJ/mol):

| reaction | type | reaction enthalpy (kJ/mol) | Gibbs energy of reaction (kJ/mol) |
| --- | --- | --- | --- |
| COS(=O)(=O)c1cccc(C#N)c1 + ClCl → N#Cc1cccc(S(=O)(=O)OCCl)c1 + Cl | chlorination of a saturated carbon | -120 | -114 |
| COS(=O)(=O)c1cccc(C#N)c1 + O[N+](=O)[O-] → COS(=O)(=O)c1cccc(C#N)c1[N+](=O)[O-] + O | nitration of the aromatic ring with nitric acid | -72 | -65 |
| COS(=O)(=O)c1cccc(C(C)=O)c1 + [H][H] → COS(=O)(=O)c1cccc(C(C)O)c1 | hydrogenation of the C=O bond | -53 | -16 |
| COS(=O)(=O)c1cccc(C(C)=O)c1 + O[N+](=O)[O-] → COS(=O)(=O)c1cc(C(C)=O)ccc1[N+](=O)[O-] + O | nitration of the aromatic ring with nitric acid | -84 | -79 |
| COS(=O)(=O)c1cccc(C(C)C)c1 + ClCl → CC(C)c1cccc(S(=O)(=O)OCCl)c1 + Cl | chlorination of a saturated carbon | -117 | -113 |
| COS(=O)(=O)c1cccc(C(C)C)c1 + O → CC(C)c1cccc(S(=O)(=O)O)c1 + CO | hydrolysis of the sulfonate or sulfate | 23 | 17 |
| COS(=O)(=O)c1cccc(C(F)F)c1 + O → CO + O=S(=O)(O)c1cccc(C(F)F)c1 | hydrolysis of the sulfonate or sulfate | 24 | 18 |
| COS(=O)(=O)c1cccc(C(F)F)c1 + ClCl → COS(=O)(=O)c1cccc(C(F)F)c1Cl + Cl | chlorination of the aromatic ring | -100 | -97 |